Reaction thermochemistry, calculated (isolated molecules, 298.15 K, ±3 kJ/mol)

| reaction | type | reaction enthalpy (kJ/mol) | Gibbs energy of reaction (kJ/mol) |
| --- | --- | --- | --- |
| c1snc2c1CCCO2 + O[N+](=O)[O-] ⇌ O=[N+]([O-])c1snc2c1CCCO2 + O | nitration of the aromatic ring with nitric acid | -105.4 | -100.0 |
| c1snc2c1CCCO2 + ClCl ⇌ ClC1CCc2csnc2O1 + Cl | chlorination of a saturated carbon | -135.2 | -132.3 |
| c1snc2c1CCCO2 + ClCl ⇌ Clc1snc2c1CCCO2 + Cl | chlorination of the aromatic ring | -112.0 | -110.5 |
| c1snc2c1CCCO2 + ClCl ⇌ ClC1COc2nscc2C1 + Cl | chlorination of a saturated carbon | -123.9 | -121.8 |